Conformers of c1cc(NCc2cnc3snnc3c2)c2cccnc2c1 (calculated, gas phase, atoms numbered as in the SMILES, hydrogens last, from a machine-learned potential, ±0.1 kcal/mol)

conformer: shape, relative energy (kcal/mol)
1: C2-C3-N4-C5 11°; C3-N4-C5-C6 178°; N4-C5-C6-C7 69°, 0.00
2: C2-C3-N4-C5 10°; C3-N4-C5-C6 -77°; N4-C5-C6-C7 -31°, 0.06
3: C2-C3-N4-C5 10°; C3-N4-C5-C6 179°; N4-C5-C6-C7 -121°, 0.22
4: C2-C3-N4-C5 -11°; C3-N4-C5-C6 -66°; N4-C5-C6-C7 171°, 0.29
5: C2-C3-N4-C5 104°; C3-N4-C5-C6 -63°; N4-C5-C6-C7 -92°, 0.97